Conformers (computed, isolated molecules, atoms numbered as in the SMILES, hydrogens last, from a machine-learned potential, ±0.1 kcal/mol)

**CC[C@@H]1C[C@@](C)(OC(F)(F)F)[C@](O)(S)C[C@H]1[C@@H](OC(N)=O)P(C)C**

conformer: shape, energy above the lowest (kcal/mol)
- 1: C1-C2-C3-C4 -55°; C4-C5-O7-C8 -84°; C5-O7-C8-F9 167°; C5-C12-O13-H36 53°; C5-C12-S14-H37 80°; C2 on C3 equatorial; C6 on C5 equatorial; O7 on C5 axial; O13 on C12 equatorial; S14 on C12 axial; C17 on C16 equatorial; hydrogen bond O13-H···O7 2.18 Å, 0.00
- 2: C1-C2-C3-C4 -59°; C4-C5-O7-C8 -84°; C5-O7-C8-F9 166°; C5-C12-O13-H36 58°; C5-C12-S14-H37 80°; C2 on C3 equatorial; C6 on C5 equatorial; O7 on C5 axial; O13 on C12 equatorial; S14 on C12 axial; C17 on C16 equatorial, 1.77
- 3: C1-C2-C3-C4 69°; C4-C5-O7-C8 -85°; C5-O7-C8-F9 167°; C5-C12-O13-H36 -180°; C5-C12-S14-H37 -97°; C2 on C3 equatorial; C6 on C5 equatorial; O7 on C5 axial; O13 on C12 equatorial; S14 on C12 axial; C17 on C16 equatorial, 2.92
- 4: C1-C2-C3-C4 -54°; C4-C5-O7-C8 -88°; C5-O7-C8-F9 169°; C5-C12-O13-H36 -81°; C5-C12-S14-H37 -167°; C2 on C3 equatorial; C6 on C5 equatorial; O7 on C5 axial; O13 on C12 equatorial; S14 on C12 axial; C17 on C16 equatorial, 3.62
- 5: C1-C2-C3-C4 -68°; C4-C5-O7-C8 -85°; C5-O7-C8-F9 167°; C5-C12-O13-H36 174°; C5-C12-S14-H37 -88°; C2 on C3 equatorial; C6 on C5 equatorial; O7 on C5 axial; O13 on C12 equatorial; S14 on C12 axial; C17 on C16 equatorial, 4.35

**CCc1ccc(C(=O)O)cc1**

- 1: C1-C2-C3-C4 89°; C5-C6-C7-O8 0°; C6-C7-O9-H19 180°, 0.00
- 2: C1-C2-C3-C4 -93°; C5-C6-C7-O8 160°; C6-C7-O9-H19 -7°, 5.95
- 3: C1-C2-C3-C4 79°; C5-C6-C7-O8 19°; C6-C7-O9-H19 7°, 5.97

**FC(F)(F)Oc1nc(Oc2ccccc2)n[nH]1**

- 1: F1-C2-O5-C6 179°; C2-O5-C6-N7 3°; N7-C8-O9-C10 -176°; C8-O9-C10-C11 64°, 0.00
- 2: F1-C2-O5-C6 -179°; C2-O5-C6-N7 0°; N7-C8-O9-C10 35°; C8-O9-C10-C11 -143°, 0.09
- 3: F1-C2-O5-C6 68°; C2-O5-C6-N7 127°; N7-C8-O9-C10 -176°; C8-O9-C10-C11 86°, 1.34
- 4: F1-C2-O5-C6 54°; C2-O5-C6-N7 -129°; N7-C8-O9-C10 -41°; C8-O9-C10-C11 146°, 1.55

**C#CC[C@@H](C#N)COC**

- 1: C2-C3-C4-C5 -63°; C3-C4-C7-O8 61°; C4-C7-O8-C9 -179°, 0.00
- 2: C2-C3-C4-C5 175°; C3-C4-C7-O8 -57°; C4-C7-O8-C9 -178°, 0.12
- 3: C2-C3-C4-C5 64°; C3-C4-C7-O8 62°; C4-C7-O8-C9 179°, 0.50
- 4: C2-C3-C4-C5 64°; C3-C4-C7-O8 -57°; C4-C7-O8-C9 -176°, 1.25
- 5: C2-C3-C4-C5 65°; C3-C4-C7-O8 60°; C4-C7-O8-C9 79°, 1.53

**C=C[C@@H](F)N/C=C\CC(C)=O**

- 1: C1-C2-C3-F4 -4°; C2-C3-N5-C6 169°; C3-N5-C6-C7 169°; C6-C7-C8-C9 -70°; C7-C8-C9-C10 -86°; hydrogen bond N5-H···O11 2.07 Å, 0.00
- 2: C1-C2-C3-F4 3°; C2-C3-N5-C6 -55°; C3-N5-C6-C7 -168°; C6-C7-C8-C9 70°; C7-C8-C9-C10 86°; hydrogen bond N5-H···O11 2.05 Å, 0.26
- 3: C1-C2-C3-F4 0°; C2-C3-N5-C6 165°; C3-N5-C6-C7 155°; C6-C7-C8-C9 69°; C7-C8-C9-C10 84°; hydrogen bond N5-H···O11 2.15 Å, 0.39
- 4: C1-C2-C3-F4 -145°; C2-C3-N5-C6 170°; C3-N5-C6-C7 154°; C6-C7-C8-C9 97°; C7-C8-C9-C10 -76°, 2.59

**O=C(O[C@@H]1CN[C@@H]2CCCC[C@@H]21)c1cccnn1**

- 1: O1-C2-O3-C4 0°; C2-O3-C4-C5 -75°; O1-C2-C13-C14 -4°; N6 on C7 equatorial; C4 on C12 axial, 0.00
- 2: O1-C2-O3-C4 0°; C2-O3-C4-C5 -74°; O1-C2-C13-C14 2°; N6 on C7 equatorial; C4 on C12 axial, 0.00
- 3: O1-C2-O3-C4 0°; C2-O3-C4-C5 -168°; O1-C2-C13-C14 4°; N6 on C7 axial; C4 on C12 equatorial, 0.44
- 4: O1-C2-O3-C4 2°; C2-O3-C4-C5 -72°; O1-C2-C13-C14 -2°; N6 on C7 axial; C4 on C12 equatorial, 0.75
- 5: O1-C2-O3-C4 0°; C2-O3-C4-C5 -84°; O1-C2-C13-C14 -1°, 1.92